Calculated bond dissociation enthalpy by substituent (isolated molecules, 298.15 K, from a machine-learned potential, ±2 kJ/mol):

substituent: molecule | product | bond dissociation enthalpy (kJ/mol)
- hydroxymethyl: OCc1ccc(Cl)cc1 | OCc1[c]cc(Cl)cc1 + [H] | 469
- methylthio: CSc1ccc(Cl)cc1 | CSc1[c]cc(Cl)cc1 + [H] | 466
- acetamido: CC(=O)Nc1ccc(Cl)cc1 | CC(=O)Nc1[c]cc(Cl)cc1 + [H] | 473
- dimethylamino: CN(C)c1ccc(Cl)cc1 | CN(C)c1[c]cc(Cl)cc1 + [H] | 466
- cyanomethyl: N#CCc1ccc(Cl)cc1 | N#CCc1[c]cc(Cl)cc1 + [H] | 474
- trifluoromethyl: FC(F)(F)c1ccc(Cl)cc1 | FC(F)(F)c1[c]cc(Cl)cc1 + [H] | 479
- tert-butyl: CC(C)(C)c1ccc(Cl)cc1 | CC(C)(C)c1[c]cc(Cl)cc1 + [H] | 466
- vinyl: C=Cc1ccc(Cl)cc1 | C=Cc1[c]cc(Cl)cc1 + [H] | 470
- nitro: O=[N+]([O-])c1ccc(Cl)cc1 | O=[N+]([O-])c1[c]cc(Cl)cc1 + [H] | 485
- phenyl: (4-chlorophenyl)benzene (Clc1ccc(-c2ccccc2)cc1) | Clc1c[c]c(-c2ccccc2)cc1 + [H] | 472
- chloro: Clc1ccc(Cl)cc1 | Clc1[c]cc(Cl)cc1 + [H] | 480
- bromo: Clc1ccc(Br)cc1 | Clc1c[c]c(Br)cc1 + [H] | 478
- carboxy: O=C(O)c1ccc(Cl)cc1 | O=C(O)c1[c]cc(Cl)cc1 + [H] | 477
- isopropyl: CC(C)c1ccc(Cl)cc1 | CC(C)c1[c]cc(Cl)cc1 + [H] | 469
- aminomethyl: NCc1ccc(Cl)cc1 | NCc1[c]cc(Cl)cc1 + [H] | 471
- oxiranyl: (4-chlorophenyl)oxirane (Clc1ccc(C2CO2)cc1) | Clc1c[c]c(C2CO2)cc1 + [H] | 473
- hydroxy: Oc1ccc(Cl)cc1 | Oc1[c]cc(Cl)cc1 + [H] | 475
- ethynyl: (4-chlorophenyl)acetylene (C#Cc1ccc(Cl)cc1) | C#Cc1[c]cc(Cl)cc1 + [H] | 478
- acetyl: CC(=O)c1ccc(Cl)cc1 | CC(=O)c1[c]cc(Cl)cc1 + [H] | 469
- fluoro: Fc1ccc(Cl)cc1 | Fc1[c]cc(Cl)cc1 + [H] | 483